Computed effects of one substituent (isolated molecules, 298.15 K, ±0.6 kcal/mol)

**Addition of bromine to the C=C bond with BrBr**

{"substituent": "chloro", "molecule": "CP(C)C1CCC=C1Cl", "product": "CP(C)C1CCC(Br)C1(Cl)Br", "reaction_enthalpy_kcal_per_mol": -23.0}
{"substituent": "trifluoromethyl", "molecule": "CP(C)C1CCC=C1C(F)(F)F", "product": "CP(C)C1CCC(Br)C1(Br)C(F)(F)F", "reaction_enthalpy_kcal_per_mol": -21.2}
{"substituent": "methylthio", "molecule": "CSC1=CCCC1P(C)C", "product": "CSC1(Br)C(Br)CCC1P(C)C", "reaction_enthalpy_kcal_per_mol": -23.9}
{"substituent": "4-aminophenyl", "molecule": "CP(C)C1CCC=C1c1ccc(N)cc1", "product": "CP(C)C1CCC(Br)C1(Br)c1ccc(N)cc1", "reaction_enthalpy_kcal_per_mol": -22.4}
{"substituent": "4-fluorophenyl", "molecule": "CP(C)C1CCC=C1c1ccc(F)cc1", "product": "CP(C)C1CCC(Br)C1(Br)c1ccc(F)cc1", "reaction_enthalpy_kcal_per_mol": -22.0}

**Bond dissociation enthalpy**

{"substituent": "acetamido", "molecule": "CC(=O)Nc1cccc(CO)n1", "product": "CC(=O)Nc1c[c]cc(CO)n1 + [H]", "bond_dissociation_enthalpy_kcal_per_mol": 112.5}
{"substituent": "methoxycarbonyl", "molecule": "COC(=O)c1cccc(CO)n1", "product": "COC(=O)c1c[c]cc(CO)n1 + [H]", "bond_dissociation_enthalpy_kcal_per_mol": 112.7}
{"substituent": "benzyl", "molecule": "OCc1cccc(Cc2ccccc2)n1", "product": "OCc1c[c]cc(Cc2ccccc2)n1 + [H]", "bond_dissociation_enthalpy_kcal_per_mol": 111.8}
{"substituent": "ethyl", "molecule": "CCc1cccc(CO)n1", "product": "CCc1c[c]cc(CO)n1 + [H]", "bond_dissociation_enthalpy_kcal_per_mol": 112.1}
{"substituent": "dimethylamino", "molecule": "CN(C)c1cccc(CO)n1", "product": "CN(C)c1c[c]cc(CO)n1 + [H]", "bond_dissociation_enthalpy_kcal_per_mol": 111.9}

**Hydrolysis of the C(=O)-N bond with O**

{"substituent": "cyano", "molecule": "CN(CC#N)C(=O)CC#N", "product": "CNCC#N + N#CCC(=O)O", "reaction_enthalpy_kcal_per_mol": 4.7}
{"substituent": "bromo", "molecule": "CN(CBr)C(=O)CC#N", "product": "CNCBr + N#CCC(=O)O", "reaction_enthalpy_kcal_per_mol": 3.6}
{"substituent": "hydroxymethyl", "molecule": "CN(CCO)C(=O)CC#N", "product": "CNCCO + N#CCC(=O)O", "reaction_enthalpy_kcal_per_mol": 7.7}
{"substituent": "H", "molecule": "CN(C)C(=O)CC#N", "product": "CNC + N#CCC(=O)O", "reaction_enthalpy_kcal_per_mol": 8.5}
{"substituent": "dimethylamino", "molecule": "CN(C)CN(C)C(=O)CC#N", "product": "CNCN(C)C + N#CCC(=O)O", "reaction_enthalpy_kcal_per_mol": 9.0}